Conformers (computed, isolated molecules, atoms numbered as in the SMILES, hydrogens last, machine-learned potential, ±0.4 kJ/mol):

C=C[C@H](O/C=C/SC)Oc1ccccc1:

conformer: shape | relative energy (kJ/mol)
1: C1-C2-C3-O4 134°; C2-C3-O4-C5 -63°; C3-O4-C5-C6 -172°; C5-C6-S7-C8 -120°; C2-C3-O9-C10 -163° | 0.00
2: C1-C2-C3-O4 133°; C2-C3-O4-C5 -61°; C3-O4-C5-C6 173°; C5-C6-S7-C8 119°; C2-C3-O9-C10 -163° | 0.66
3: C1-C2-C3-O4 -118°; C2-C3-O4-C5 169°; C3-O4-C5-C6 1°; C5-C6-S7-C8 -123°; C2-C3-O9-C10 -103° | 3.16
4: C1-C2-C3-O4 128°; C2-C3-O4-C5 166°; C3-O4-C5-C6 6°; C5-C6-S7-C8 118°; C2-C3-O9-C10 -104° | 3.41
5: C1-C2-C3-O4 -12°; C2-C3-O4-C5 168°; C3-O4-C5-C6 4°; C5-C6-S7-C8 -122°; C2-C3-O9-C10 -98° | 6.42

C=C[C@H](O/C=C/SC)S(C)(=O)=O:

1: C1-C2-C3-O4 -3°; C2-C3-O4-C5 145°; C3-O4-C5-C6 14°; C5-C6-S7-C8 -125°; C2-C3-S9-C10 66° | 0.00
2: C1-C2-C3-O4 -1°; C2-C3-O4-C5 152°; C3-O4-C5-C6 -164°; C5-C6-S7-C8 -123°; C2-C3-S9-C10 66° | 0.53
3: C1-C2-C3-O4 7°; C2-C3-O4-C5 84°; C3-O4-C5-C6 -7°; C5-C6-S7-C8 119°; C2-C3-S9-C10 -179° | 5.59

C=C[C@H](O/C=C\SC)S(C)(=O)=O:

1: C1-C2-C3-O4 -3°; C2-C3-O4-C5 153°; C3-O4-C5-C6 -164°; C5-C6-S7-C8 167°; C2-C3-S9-C10 65° | 0.00
2: C1-C2-C3-O4 -161°; C2-C3-O4-C5 161°; C3-O4-C5-C6 159°; C5-C6-S7-C8 -159°; C2-C3-S9-C10 62° | 6.89
3: C1-C2-C3-O4 3°; C2-C3-O4-C5 85°; C3-O4-C5-C6 -162°; C5-C6-S7-C8 -61°; C2-C3-S9-C10 65° | 7.82
4: C1-C2-C3-O4 -119°; C2-C3-O4-C5 -57°; C3-O4-C5-C6 -157°; C5-C6-S7-C8 169°; C2-C3-S9-C10 169° | 10.74
5: C1-C2-C3-O4 -133°; C2-C3-O4-C5 71°; C3-O4-C5-C6 147°; C5-C6-S7-C8 -168°; C2-C3-S9-C10 169° | 11.43

C=C[C@H](O/C=C\SC)c1ccc([N+](=O)[O-])cc1:

1: C1-C2-C3-O4 -125°; C2-C3-O4-C5 169°; C3-O4-C5-C6 149°; C5-C6-S7-C8 -161°; C2-C3-C9-C10 -83° | 0.00
2: C1-C2-C3-O4 -122°; C2-C3-O4-C5 69°; C3-O4-C5-C6 163°; C5-C6-S7-C8 -168°; C2-C3-C9-C10 -56° | 2.24
3: C1-C2-C3-O4 -123°; C2-C3-O4-C5 68°; C3-O4-C5-C6 172°; C5-C6-S7-C8 -179°; C2-C3-C9-C10 124° | 2.37
4: C1-C2-C3-O4 8°; C2-C3-O4-C5 76°; C3-O4-C5-C6 -153°; C5-C6-S7-C8 165°; C2-C3-C9-C10 -99° | 2.72
5: C1-C2-C3-O4 -1°; C2-C3-O4-C5 170°; C3-O4-C5-C6 -165°; C5-C6-S7-C8 168°; C2-C3-C9-C10 77° | 3.80

C=C[C@H](O/C=C/SC)c1cccs1:

1: C1-C2-C3-O4 -124°; C2-C3-O4-C5 168°; C3-O4-C5-C6 -1°; C5-C6-S7-C8 -115°; C2-C3-C9-C10 -98° | 0.00
2: C1-C2-C3-O4 -2°; C2-C3-O4-C5 166°; C3-O4-C5-C6 1°; C5-C6-S7-C8 -119°; C2-C3-C9-C10 84° | 2.09
3: C1-C2-C3-O4 -131°; C2-C3-O4-C5 77°; C3-O4-C5-C6 0°; C5-C6-S7-C8 116°; C2-C3-C9-C10 -116° | 4.32
4: C1-C2-C3-O4 6°; C2-C3-O4-C5 78°; C3-O4-C5-C6 -167°; C5-C6-S7-C8 -116°; C2-C3-C9-C10 27° | 6.44

C=C[C@H](O/C=C/[N+](=O)[O-])C(F)(F)F:

1: C1-C2-C3-O4 -133°; C2-C3-O4-C5 78°; C3-O4-C5-C6 -1°; C5-C6-N7-O8 0°; C2-C3-C10-F11 179° | 0.00
2: C1-C2-C3-O4 -121°; C2-C3-O4-C5 71°; C3-O4-C5-C6 -179°; C5-C6-N7-O8 0°; C2-C3-C10-F11 179° | 2.44
3: C1-C2-C3-O4 -5°; C2-C3-O4-C5 148°; C3-O4-C5-C6 171°; C5-C6-N7-O8 -1°; C2-C3-C10-F11 -60° | 3.79
4: C1-C2-C3-O4 -128°; C2-C3-O4-C5 150°; C3-O4-C5-C6 176°; C5-C6-N7-O8 0°; C2-C3-C10-F11 55° | 4.00
5: C1-C2-C3-O4 -4°; C2-C3-O4-C5 143°; C3-O4-C5-C6 7°; C5-C6-N7-O8 -180°; C2-C3-C10-F11 -60° | 6.23

19
C=C[C@H](O/C=C/[N+](=O)[O-])C(F)(F)F conformer 1, 0.00 kJ/mol
C -1.346 -0.917 1.693
C -1.066 -1.089 0.405
C 0.318 -0.957 -0.146
O 0.347 -0.159 -1.325
C 0.292 1.169 -1.180
C 0.188 1.852 -0.035
N 0.174 3.294 -0.096
O 0.252 3.851 -1.183
O 0.082 3.870 0.982
C 0.884 -2.302 -0.586
F 2.108 -2.165 -1.089
F 0.120 -2.879 -1.510
F 0.959 -3.122 0.462
H -0.577 -0.655 2.408
H -2.350 -1.040 2.069
H -1.834 -1.354 -0.311
H 1.010 -0.557 0.600
H 0.349 1.689 -2.123
H 0.092 1.471 0.964

19
C=C[C@H](O/C=C/[N+](=O)[O-])C(F)(F)F conformer 2, 2.44 kJ/mol
C -1.871 -1.674 0.686
C -0.567 -1.608 0.432
C 0.298 -0.524 0.987
O 0.936 0.224 -0.049
C 0.111 1.009 -0.759
C 0.575 1.745 -1.769
N -0.345 2.583 -2.493
O -1.526 2.598 -2.165
O 0.134 3.237 -3.411
C 1.439 -1.073 1.830
F 2.204 -0.094 2.304
F 0.942 -1.747 2.868
F 2.213 -1.901 1.132
H -2.357 -0.948 1.324
H -2.484 -2.459 0.269
H -0.077 -2.330 -0.208
H -0.278 0.144 1.631
H -0.938 1.029 -0.494
H 1.591 1.789 -2.115

19
C=C[C@H](O/C=C/[N+](=O)[O-])C(F)(F)F conformer 3, 3.79 kJ/mol
C 2.284 -1.446 -1.021
C 1.010 -1.815 -1.083
C -0.120 -1.009 -0.522
O 0.375 0.116 0.177
C -0.395 1.217 0.159
C -0.094 2.263 0.928
N -0.918 3.442 0.846
O -1.855 3.462 0.057
O -0.612 4.363 1.593
C -0.969 -1.840 0.438
F -1.486 -2.891 -0.204
F -1.982 -1.114 0.917
F -0.265 -2.288 1.470
H 2.584 -0.528 -0.540
H 3.052 -2.069 -1.455
H 0.717 -2.739 -1.563
H -0.794 -0.692 -1.323
H -1.250 1.240 -0.504
H 0.717 2.329 1.630

19
C=C[C@H](O/C=C/[N+](=O)[O-])C(F)(F)F conformer 4, 4.00 kJ/mol
C 0.418 2.902 1.340
C -0.244 2.181 0.441
C -0.384 0.699 0.548
O 0.023 0.122 -0.687
C 0.563 -1.107 -0.623
C 0.895 -1.757 -1.738
N 1.509 -3.055 -1.627
O 1.712 -3.527 -0.515
O 1.792 -3.606 -2.683
C -1.829 0.286 0.816
F -2.663 0.773 -0.099
F -2.217 0.727 2.012
F -1.949 -1.044 0.811
H 0.895 2.442 2.195
H 0.495 3.975 1.246
H -0.722 2.640 -0.414
H 0.216 0.310 1.373
H 0.734 -1.547 0.350
H 0.755 -1.412 -2.746